Computed effects of one substituent (isolated molecules, 298.15 K, machine-learned potential, ±0.03 eV)

**Hydrolysis of the C(=O)-N bond with O**

| substituent | molecule | product | reaction enthalpy (eV) |
| --- | --- | --- | --- |
| chloro | CN(C)CC(=O)Nc1cccc(Cl)c1 | CN(C)CC(=O)O + Nc1cccc(Cl)c1 | 0.216 |
| fluoro | CN(C)CC(=O)Nc1cccc(F)c1 | CN(C)CC(=O)O + Nc1cccc(F)c1 | 0.221 |
| methoxycarbonyl | COC(=O)c1cccc(NC(=O)CN(C)C)c1 | CN(C)CC(=O)O + COC(=O)c1cccc(N)c1 | 0.221 |
| formyl | CN(C)CC(=O)Nc1cccc(C=O)c1 | CN(C)CC(=O)O + Nc1cccc(C=O)c1 | 0.227 |
| hydroxymethyl | CN(C)CC(=O)Nc1cccc(CO)c1 | CN(C)CC(=O)O + Nc1cccc(CO)c1 | 0.229 |
| acetyl | CC(=O)c1cccc(NC(=O)CN(C)C)c1 | CC(=O)c1cccc(N)c1 + CN(C)CC(=O)O | 0.236 |
| methyl | Cc1cccc(NC(=O)CN(C)C)c1 | CN(C)CC(=O)O + Cc1cccc(N)c1 | 0.237 |
| vinyl | C=Cc1cccc(NC(=O)CN(C)C)c1 | C=Cc1cccc(N)c1 + CN(C)CC(=O)O | 0.243 |

| substituent | molecule | product | reaction enthalpy (eV) |
| --- | --- | --- | --- |
| trifluoromethyl | CSc1cccc(C(=O)NCC(F)(F)F)c1 | CSc1cccc(C(=O)O)c1 + NCC(F)(F)F | 0.122 |
| methoxy | COCNC(=O)c1cccc(SC)c1 | COCN + CSc1cccc(C(=O)O)c1 | 0.157 |
| ethynyl | C#CCNC(=O)c1cccc(SC)c1 | C#CCN + CSc1cccc(C(=O)O)c1 | 0.180 |
| H | CNC(=O)c1cccc(SC)c1 | CN + CSc1cccc(C(=O)O)c1 | 0.253 |
| cyclopropyl | CSc1cccc(C(=O)NCC2CC2)c1 | CSc1cccc(C(=O)O)c1 + NCC1CC1 | 0.254 |
| formyl | CSc1cccc(C(=O)NCC=O)c1 | CSc1cccc(C(=O)O)c1 + NCC=O | 0.255 |
| tert-butyl | CSc1cccc(C(=O)NCC(C)(C)C)c1 | CC(C)(C)CN + CSc1cccc(C(=O)O)c1 | 0.296 |
| aminomethyl | CSc1cccc(C(=O)NCCN)c1 | CSc1cccc(C(=O)O)c1 + NCCN | 0.304 |

**Proton affinity**

| substituent | molecule | product | proton affinity (eV) |
| --- | --- | --- | --- |
| mercapto | O=C(CB(O)O)NCS | OB(O)CC(=[OH+])NCS | 9.136 |
| 4-nitrophenyl | O=C(CB(O)O)NCc1ccc([N+](=O)[O-])cc1 | O=[N+]([O-])c1ccc(CNC(=[OH+])CB(O)O)cc1 | 9.221 |
| fluoromethyl | O=C(CB(O)O)NCCF | OB(O)CC(=[OH+])NCCF | 9.307 |
| H | CNC(=O)CB(O)O | CNC(=[OH+])CB(O)O | 9.411 |
| 2-thienyl | O=C(CB(O)O)NCc1cccs1 | OB(O)CC(=[OH+])NCc1cccs1 | 9.464 |
| phenyl | O=C(CB(O)O)NCc1ccccc1 | OB(O)CC(=[OH+])NCc1ccccc1 | 9.515 |
| methoxymethyl | COCCNC(=O)CB(O)O | COCCNC(=[OH+])CB(O)O | 9.580 |